Bonds broken and formed (calculated, gas phase, 298.15 K, bond dissociation enthalpies in kcal/mol, ±0.5 kcal/mol):

CCc1ccc2c(O)c[nH]c2c1 + S -> Oc1c[nH]c2cc(S)ccc12 + CC: ΔH 4.3 kcal/mol
  broken: C-C in CCc1ccc2c(O)c[nH]c2c1 102.2, S-H in S 90.9
  formed: C-S in Oc1c[nH]c2cc(S)ccc12 87.8, C-H in CC 101.0

O=C(O)CC=CCl + F -> O=C(O)CC=CF + Cl: ΔH 4.8 kcal/mol
  broken: C-Cl in O=C(O)CC=CCl 95.9, F-H in F 136.3
  formed: C-F in O=C(O)CC=CF 124.4, Cl-H in Cl 103.0

COCC(N)(C#N)Cc1ccc(C)cc1 + N -> CN + Cc1ccc(CC(N)(C#N)CO)cc1: ΔH 1.1 kcal/mol
  broken: C-O in COCC(N)(C#N)Cc1ccc(C)cc1 84.4, N-H in N 107.2
  formed: C-N in CN 84.2, O-H in Cc1ccc(CC(N)(C#N)CO)cc1 106.3

CC(C)(C)CC(=O)CC(=O)N=[N+]=[N-] + CCl -> CC + CC(C)(Cl)CC(=O)CC(=O)N=[N+]=[N-]: ΔH -4.0 kcal/mol
  broken: C-C in CC(C)(C)CC(=O)CC(=O)N=[N+]=[N-] 86.4, C-Cl in CCl 83.6
  formed: C-C in CC 90.0, C-Cl in CC(C)(Cl)CC(=O)CC(=O)N=[N+]=[N-] 84.0

CS(=O)C=CCBr + [H][H] -> CBr + C=CS(C)=O: ΔH -7.1 kcal/mol
  broken: C-C in CS(=O)C=CCBr 100.0, H-H in [H][H] 104.1
  formed: C-H in CBr 100.6, C-H in C=CS(C)=O 110.6

CCc1ncccc1C#N + C -> CCC + N#Cc1cccnc1: ΔH 8.4 kcal/mol
  broken: C-C in CCc1ncccc1C#N 101.4, C-H in C 104.7
  formed: C-C in CCC 89.0, C-H in N#Cc1cccnc1 108.7

C=CCOC=CCCO + OO -> OCCC=COCO + C=CO: ΔH -60.6 kcal/mol
  broken: C-C in C=CCOC=CCCO 97.4, O-O in OO 50.1
  formed: C-O in OCCC=COCO 98.4, C-O in C=CO 109.7

CSc1cccc(C#N)c1N(C)C + C -> CC#N + CSc1ccccc1N(C)C: ΔH 0.3 kcal/mol
  broken: C-C in CSc1cccc(C#N)c1N(C)C 130.1, C-H in C 104.7
  formed: C-C in CC#N 122.3, C-H in CSc1ccccc1N(C)C 112.2